**Conformers of C#CC[C@@H](O)C(=O)CCCO, computed (isolated molecules, atoms numbered as in the SMILES, hydrogens last, machine-learned potential, ±0.4 kJ/mol)**

conformer: shape, relative energy (kJ/mol)
1: C2-C3-C4-O5 -67°; C3-C4-O5-H16 114°; C3-C4-C6-O7 -115°; C4-C6-C8-C9 -150°; C6-C8-C9-C10 62°; hydrogen bond O5-H···O7 1.99 Å, 0.00
2: C2-C3-C4-O5 -71°; C3-C4-O5-H16 125°; C3-C4-C6-O7 -127°; C4-C6-C8-C9 163°; C6-C8-C9-C10 -71°; hydrogen bond O5-H···O7 1.99 Å, 6.33
3: C2-C3-C4-O5 162°; C3-C4-O5-H16 122°; C3-C4-C6-O7 -118°; C4-C6-C8-C9 166°; C6-C8-C9-C10 -68°; hydrogen bond O5-H···O7 1.95 Å, 6.69
4: C2-C3-C4-O5 62°; C3-C4-O5-H16 73°; C3-C4-C6-O7 9°; C4-C6-C8-C9 125°; C6-C8-C9-C10 -70°; hydrogen bond O5-H···O11 1.97 Å, 7.43
5: C2-C3-C4-O5 158°; C3-C4-O5-H16 123°; C3-C4-C6-O7 -119°; C4-C6-C8-C9 84°; C6-C8-C9-C10 50°; hydrogen bond O5-H···O7 1.95 Å; hydrogen bond O11-H···O7 2.25 Å, 7.54